## Calculated reaction enthalpies from bond strengths (isolated molecules, 298.15 K, bond dissociation enthalpies in kcal/mol, ±0.5 kcal/mol)

CCC1CCCC(N)C1 + ammonia, N -> CCC1CC(N)CCC1N + hydrogen, [H][H]
Broken: C-H in CCC1CCCC(N)C1 99.2, N-H in ammonia, N 107.2
Formed: C-N in CCC1CC(N)CCC1N 85.8, H-H in hydrogen, [H][H] 104.1
ΔH = 206.4 - 189.9 = 16.5 kcal/mol